Calculated positions (Å) and forces (eV/Å, ±0.009), distorted molecules. Atoms in the order of the SMILES, hydrogens last

CNC(=O)CNC(C)=O:

Energy above the relaxed shape: 1.53 eV

C1: at (0.97, 2.32, -1.55); force (2.83, 1.01, 2.61)
N2: at (0.51, 1.46, -0.43); force (0.44, 1.31, -1.92)
C3: at (-0.78, 1.43, -0.12); force (-1.52, 0.75, -0.42)
O4: at (-1.61, 2.17, -0.66); force (0.26, -0.27, 0.06)
C5: at (-1.20, 0.47, 0.95); force (1.20, -0.27, 0.92)
N6: at (-0.99, -0.92, 0.69); force (1.54, -1.23, -0.41)
C7: at (0.30, -1.50, 0.74); force (-12.22, -6.06, -3.44)
C8: at (0.25, -2.97, 0.40); force (5.24, 1.32, -2.05)
O9: at (1.19, -0.92, 1.03); force (10.94, 6.55, 3.51)
H10: at (2.06, 2.07, -1.77); force (-1.74, 0.14, 0.23)
H11: at (0.36, 2.20, -2.39); force (-0.98, -0.15, -1.28)
H12: at (0.99, 3.41, -1.21); force (-0.33, -1.48, -0.63)
H13: at (1.15, 0.89, 0.04); force (0.82, -0.84, 0.66)
H14: at (-0.60, 0.66, 1.84); force (-0.03, 0.41, 0.23)
H15: at (-2.21, 0.58, 1.18); force (-1.19, 0.58, 0.16)
H16: at (-1.71, -1.45, 0.28); force (-0.60, -0.28, -0.35)
H17: at (0.66, -3.48, 1.23); force (0.06, -0.79, 0.88)
H18: at (-0.63, -3.34, 0.04); force (-2.26, -0.94, -0.76)
H19: at (1.15, -3.11, -0.45); force (-2.46, 0.25, 2.00)

Bond to hydrogen, length, relaxed length, force on H away from its neighbour:
C1–H10 1.14 1.09 -1.74
C1–H11 1.05 1.09 1.62
C1–H12 1.14 1.09 -1.61
N2–H13 0.98 1.00 1.34
C5–H14 1.09 1.09 0.24
C5–H15 1.04 1.09 1.25
N6–H16 0.98 1.00 0.74
C8–H17 1.06 1.09 1.10
C8–H18 1.02 1.09 2.56
C8–H19 1.25 1.08 -3.17

C=C[C@H](C#CC)OC/C=C\S(C)(=O)=O:

Energy above the relaxed shape: 4.66 eV

C1: at (-0.83, 2.15, -3.04); force (8.73, 12.82, 7.05)
C2: at (0.24, 2.28, -1.98); force (-2.98, -0.27, -5.35)
C3: at (1.01, 1.09, -1.45); force (-7.21, -1.26, 1.57)
C4: at (0.18, -0.26, -1.58); force (1.69, 2.03, -1.25)
C5: at (-0.26, -1.36, -1.78); force (1.43, 2.21, 0.45)
C6: at (-0.79, -2.64, -1.79); force (-4.47, -2.30, -1.46)
O7: at (0.92, 1.35, -0.07); force (2.76, -1.45, 1.91)
C8: at (1.74, 0.28, 0.66); force (-1.99, 1.23, 0.14)
C9: at (1.56, 0.61, 2.13); force (3.53, 1.09, -6.03)
C10: at (0.75, 0.11, 2.92); force (-3.61, -1.00, 6.94)
S11: at (-0.42, -1.01, 2.54); force (-4.82, -6.75, -1.64)
C12: at (-1.67, -0.13, 1.53); force (0.40, -4.28, 1.15)
O13: at (-1.17, -1.67, 3.63); force (1.50, 2.55, -0.05)
O14: at (0.10, -2.12, 1.69); force (0.37, 2.58, 0.34)
H15: at (-1.10, 1.31, -3.16); force (-4.44, -11.38, -2.43)
H16: at (-1.15, 3.14, -3.37); force (-0.45, -0.91, -0.34)
H17: at (0.70, 3.27, -1.81); force (-0.39, -0.61, 0.13)
H18: at (1.91, 0.97, -1.88); force (3.55, -0.33, -1.06)
H19: at (-0.71, -3.16, -0.84); force (0.08, 0.06, -0.14)
H20: at (-1.99, -2.48, -2.02); force (2.74, -0.71, 0.71)
H21: at (-0.47, -3.30, -2.64); force (0.05, 0.57, 0.78)
H22: at (2.78, 0.44, 0.42); force (0.18, -0.36, -0.41)
H23: at (1.30, -0.70, 0.44); force (0.64, 0.42, -0.24)
H24: at (2.23, 1.32, 2.42); force (1.56, 2.02, 1.21)
H25: at (0.65, 0.44, 3.98); force (0.29, -0.24, -1.01)
H26: at (-1.09, 0.13, 0.74); force (1.03, 1.34, -2.57)
H27: at (-2.16, 0.60, 2.05); force (-1.01, 2.15, 1.34)
H28: at (-2.38, -0.96, 1.26); force (0.83, 0.76, 0.25)

Bond to hydrogen, length, relaxed length, force on H away from its neighbour:
C1–H15 0.89 1.09 12.41
C1–H16 1.09 1.08 -0.59
C2–H17 1.10 1.09 -0.69
C3–H18 1.00 1.10 3.67
C6–H19 1.09 1.09 -0.15
C6–H20 1.23 1.09 -2.89
C6–H21 1.12 1.09 -0.91
C8–H22 1.08 1.09 0.21
C8–H23 1.10 1.09 -0.58
C9–H24 1.02 1.08 2.78
C10–H25 1.11 1.08 -1.06
C12–H26 1.01 1.08 2.94
C12–H27 1.02 1.08 2.70
C12–H28 1.13 1.08 -1.14